**Effects of one substituent (computed, gas phase, 298.15 K, ±0.6 kcal/mol)**

Bond dissociation enthalpy

{"substituent": "phenyl", "molecule": "O=C(CN[N+](=O)[O-])OCc1ccccc1", "product": "O=C(CN[N+](=O)[O-])O[CH]c1ccccc1 + [H]", "bond_dissociation_enthalpy_kcal_per_mol": 88.2}
{"substituent": "carboxy", "molecule": "O=C(O)COC(=O)CN[N+](=O)[O-]", "product": "O=C(O)[CH]OC(=O)CN[N+](=O)[O-] + [H]", "bond_dissociation_enthalpy_kcal_per_mol": 94.9}
{"substituent": "methylthio", "molecule": "CSCOC(=O)CN[N+](=O)[O-]", "product": "CS[CH]OC(=O)CN[N+](=O)[O-] + [H]", "bond_dissociation_enthalpy_kcal_per_mol": 95.1}
{"substituent": "amino", "molecule": "NCOC(=O)CN[N+](=O)[O-]", "product": "N[CH]OC(=O)CN[N+](=O)[O-] + [H]", "bond_dissociation_enthalpy_kcal_per_mol": 97.5}
{"substituent": "H", "molecule": "COC(=O)CN[N+](=O)[O-]", "product": "[CH2]OC(=O)CN[N+](=O)[O-] + [H]", "bond_dissociation_enthalpy_kcal_per_mol": 100.3}
{"substituent": "trifluoromethyl", "molecule": "O=C(CN[N+](=O)[O-])OCC(F)(F)F", "product": "O=C(CN[N+](=O)[O-])O[CH]C(F)(F)F + [H]", "bond_dissociation_enthalpy_kcal_per_mol": 101.0}
{"substituent": "acetoxy", "molecule": "CC(=O)OCOC(=O)CN[N+](=O)[O-]", "product": "CC(=O)O[CH]OC(=O)CN[N+](=O)[O-] + [H]", "bond_dissociation_enthalpy_kcal_per_mol": 102.4}
{"substituent": "fluoro", "molecule": "O=C(CN[N+](=O)[O-])OCF", "product": "O=C(CN[N+](=O)[O-])O[CH]F + [H]", "bond_dissociation_enthalpy_kcal_per_mol": 103.6}

{"substituent": "H", "molecule": "CCC(Br)NC(C)=O", "product": "[CH2]C + CC(=O)N[CH]Br", "bond_dissociation_enthalpy_kcal_per_mol": 87.0}
{"substituent": "isopropenyl", "molecule": "C=C(C)CCC(Br)NC(C)=O", "product": "[CH2]CC(=C)C + CC(=O)N[CH]Br", "bond_dissociation_enthalpy_kcal_per_mol": 87.8}
{"substituent": "vinyl", "molecule": "C=CCCC(Br)NC(C)=O", "product": "[CH2]CC=C + CC(=O)N[CH]Br", "bond_dissociation_enthalpy_kcal_per_mol": 88.0}
{"substituent": "formyl", "molecule": "CC(=O)NC(Br)CCC=O", "product": "CC(=O)N[CH]Br + [CH2]CC=O", "bond_dissociation_enthalpy_kcal_per_mol": 88.8}
{"substituent": "fluoro", "molecule": "CC(=O)NC(Br)CCF", "product": "CC(=O)N[CH]Br + [CH2]CF", "bond_dissociation_enthalpy_kcal_per_mol": 89.3}
{"substituent": "amino", "molecule": "CC(=O)NC(Br)CCN", "product": "CC(=O)N[CH]Br + [CH2]CN", "bond_dissociation_enthalpy_kcal_per_mol": 90.9}

Proton affinity

{"substituent": "nitro", "molecule": "CC(=O)CC(=O)[N+](=O)[O-]", "product": "CC(=[OH+])CC(=O)[N+](=O)[O-]", "proton_affinity_kcal_per_mol": 187.8}
{"substituent": "cyano", "molecule": "CC(=O)CC(=O)C#N", "product": "CC(=[OH+])CC(=O)C#N", "proton_affinity_kcal_per_mol": 190.8}
{"substituent": "bromo", "molecule": "CC(=O)CC(=O)Br", "product": "CC(=[OH+])CC(=O)Br", "proton_affinity_kcal_per_mol": 195.6}
{"substituent": "chloro", "molecule": "CC(=O)CC(=O)Cl", "product": "CC(=[OH+])CC(=O)Cl", "proton_affinity_kcal_per_mol": 195.8}
{"substituent": "difluoromethyl", "molecule": "CC(=O)CC(=O)C(F)F", "product": "CC(=[OH+])CC(=O)C(F)F", "proton_affinity_kcal_per_mol": 197.6}
{"substituent": "mercapto", "molecule": "CC(=O)CC(=O)S", "product": "CC(=[OH+])CC(=O)S", "proton_affinity_kcal_per_mol": 204.0}
{"substituent": "carboxymethyl", "molecule": "CC(=O)CC(=O)CC(=O)O", "product": "CC(=[OH+])CC(=O)CC(=O)O", "proton_affinity_kcal_per_mol": 206.1}
{"substituent": "benzyl", "molecule": "CC(=O)CC(=O)Cc1ccccc1", "product": "CC(=[OH+])CC(=O)Cc1ccccc1", "proton_affinity_kcal_per_mol": 211.0}